## Bond strengths (computed, isolated molecules, 298.15 K, from a machine-learned potential, ±0.5 kcal/mol)

### CCCOC(=O)CC

{"bond": "C-C", "radicals_formed": "[CH2]C(=O)OCCC + methyl radical, [CH3]", "bond_dissociation_enthalpy_kcal_per_mol": 86.8}
{"bond": "C-C", "radicals_formed": "ethyl radical, [CH2]C + [CH2]OC(=O)CC", "bond_dissociation_enthalpy_kcal_per_mol": 89.1}
{"bond": "C-O", "radicals_formed": "[CH2]CC + CCC([O])=O", "bond_dissociation_enthalpy_kcal_per_mol": 89.7}
{"bond": "C-C", "radicals_formed": "methyl radical, [CH3] + [CH2]COC(=O)CC", "bond_dissociation_enthalpy_kcal_per_mol": 90.8}
{"bond": "C-C", "radicals_formed": "CCCO[C]=O + ethyl radical, [CH2]C", "bond_dissociation_enthalpy_kcal_per_mol": 93.1}
{"bond": "C-H", "radicals_formed": "C[CH]C(=O)OCCC + hydrogen atom, [H]", "bond_dissociation_enthalpy_kcal_per_mol": 93.6}
{"bond": "C-H", "radicals_formed": "CC[CH]OC(=O)CC + hydrogen atom, [H]", "bond_dissociation_enthalpy_kcal_per_mol": 98.1}
{"bond": "C-H", "radicals_formed": "C[CH]COC(=O)CC + hydrogen atom, [H]", "bond_dissociation_enthalpy_kcal_per_mol": 99.5}
{"bond": "C-O", "radicals_formed": "CCC[O] + CC[C]=O", "bond_dissociation_enthalpy_kcal_per_mol": 100.0}
{"bond": "C-H", "radicals_formed": "[CH2]CCOC(=O)CC + hydrogen atom, [H]", "bond_dissociation_enthalpy_kcal_per_mol": 101.7}
{"bond": "C-H", "radicals_formed": "[CH2]CC(=O)OCCC + hydrogen atom, [H]", "bond_dissociation_enthalpy_kcal_per_mol": 101.8}

### CCCOC(=O)CC=O

{"bond": "C-C", "radicals_formed": "[CH2]C(=O)OCCC + formyl radical, [CH]=O", "bond_dissociation_enthalpy_kcal_per_mol": 78.1}
{"bond": "C-C", "radicals_formed": "CCCO[C]=O + [CH2]C=O", "bond_dissociation_enthalpy_kcal_per_mol": 84.3}
{"bond": "C-H", "radicals_formed": "CCCOC(=O)C[C]=O + hydrogen atom, [H]", "bond_dissociation_enthalpy_kcal_per_mol": 89.6}
{"bond": "C-C", "radicals_formed": "ethyl radical, [CH2]C + [CH2]OC(=O)CC=O", "bond_dissociation_enthalpy_kcal_per_mol": 89.9}
{"bond": "C-H", "radicals_formed": "CCCOC(=O)[CH]C=O + hydrogen atom, [H]", "bond_dissociation_enthalpy_kcal_per_mol": 90.9}
{"bond": "C-C", "radicals_formed": "methyl radical, [CH3] + [CH2]COC(=O)CC=O", "bond_dissociation_enthalpy_kcal_per_mol": 91.0}
{"bond": "C-O", "radicals_formed": "[CH2]CC + [O]C(=O)CC=O", "bond_dissociation_enthalpy_kcal_per_mol": 91.7}
{"bond": "C-H", "radicals_formed": "CC[CH]OC(=O)CC=O + hydrogen atom, [H]", "bond_dissociation_enthalpy_kcal_per_mol": 98.6}
{"bond": "C-H", "radicals_formed": "C[CH]COC(=O)CC=O + hydrogen atom, [H]", "bond_dissociation_enthalpy_kcal_per_mol": 99.2}
{"bond": "C-O", "radicals_formed": "CCC[O] + O=[C]CC=O", "bond_dissociation_enthalpy_kcal_per_mol": 100.6}
{"bond": "C-H", "radicals_formed": "[CH2]CCOC(=O)CC=O + hydrogen atom, [H]", "bond_dissociation_enthalpy_kcal_per_mol": 102.0}